Conformers (calculated, isolated molecules, atoms numbered as in the SMILES, hydrogens last, ±0.4 kJ/mol)

**CC(=O)N[C@H]1CC[C@@H](C(=O)C[C@@H]2CCSCO2)CC1**

conformer: shape | relative energy (kJ/mol)
1: C1-C2-N4-C5 -177°; C2-N4-C5-C6 84°; C7-C8-C9-O10 14°; C8-C9-C11-C12 -131°; C9-C11-C12-C13 -173°; N4 on C5 equatorial; C9 on C8 axial; C11 on C12 equatorial | 0.0
2: C1-C2-N4-C5 -175°; C2-N4-C5-C6 84°; C7-C8-C9-O10 -7°; C8-C9-C11-C12 160°; C9-C11-C12-C13 -70°; N4 on C5 equatorial; C9 on C8 axial; C11 on C12 equatorial | 4.2
3: C1-C2-N4-C5 -178°; C2-N4-C5-C6 79°; C7-C8-C9-O10 131°; C8-C9-C11-C12 -56°; C9-C11-C12-C13 -62°; N4 on C5 equatorial; C9 on C8 axial; C11 on C12 equatorial | 7.9
4: C1-C2-N4-C5 -12°; C2-N4-C5-C6 148°; C7-C8-C9-O10 118°; C8-C9-C11-C12 -121°; C9-C11-C12-C13 -176°; N4 on C5 equatorial; C9 on C8 axial; C11 on C12 equatorial | 14.0
5: C1-C2-N4-C5 -177°; C2-N4-C5-C6 76°; C7-C8-C9-O10 120°; C8-C9-C11-C12 -59°; C9-C11-C12-C13 90°; N4 on C5 equatorial; C9 on C8 axial; C11 on C12 equatorial | 15.0

**CC(=O)N[C@H]1CC[C@H](C(=O)C[C@@H]2CCSCO2)CC1**

1: C1-C2-N4-C5 -177°; C2-N4-C5-C6 78°; C7-C8-C9-O10 -35°; C8-C9-C11-C12 167°; C9-C11-C12-C13 -71°; N4 on C5 equatorial; C9 on C8 equatorial; C11 on C12 equatorial | 0.0
2: C1-C2-N4-C5 -179°; C2-N4-C5-C6 78°; C7-C8-C9-O10 -119°; C8-C9-C11-C12 64°; C9-C11-C12-C13 48°; N4 on C5 equatorial; C9 on C8 equatorial; C11 on C12 equatorial | 2.4
3: C1-C2-N4-C5 -179°; C2-N4-C5-C6 80°; C7-C8-C9-O10 148°; C8-C9-C11-C12 -173°; C9-C11-C12-C13 -75°; N4 on C5 equatorial; C9 on C8 equatorial; C11 on C12 equatorial | 3.6
4: C1-C2-N4-C5 180°; C2-N4-C5-C6 160°; C7-C8-C9-O10 -30°; C8-C9-C11-C12 169°; C9-C11-C12-C13 -72° | 20.7
5: C1-C2-N4-C5 178°; C2-N4-C5-C6 155°; C7-C8-C9-O10 -91°; C8-C9-C11-C12 -176°; C9-C11-C12-C13 -75° | 24.2

**N#CCCOC(=N)CCCl**

1: C2-C3-C4-O5 56°; C3-C4-O5-C6 77°; C4-O5-C6-N7 9°; O5-C6-C8-C9 67°; C6-C8-C9-Cl10 64° | 0.0
2: C2-C3-C4-O5 -175°; C3-C4-O5-C6 -79°; C4-O5-C6-N7 -2°; O5-C6-C8-C9 -54°; C6-C8-C9-Cl10 -60° | 2.2
3: C2-C3-C4-O5 49°; C3-C4-O5-C6 74°; C4-O5-C6-N7 3°; O5-C6-C8-C9 67°; C6-C8-C9-Cl10 179° | 3.5
4: C2-C3-C4-O5 60°; C3-C4-O5-C6 -174°; C4-O5-C6-N7 -4°; O5-C6-C8-C9 -63°; C6-C8-C9-Cl10 -180° | 5.8
5: C2-C3-C4-O5 173°; C3-C4-O5-C6 80°; C4-O5-C6-N7 -2°; O5-C6-C8-C9 -61°; C6-C8-C9-Cl10 -180° | 6.7

19
N#CCCOC(=N)CCCl conformer 1, 0.0 kJ/mol
N -0.6231 -2.7824 -1.4820
C -0.9575 -2.2689 -0.5020
C -1.3379 -1.6013 0.7425
C -0.1072 -1.1826 1.5370
O 0.7394 -0.3589 0.7404
C 0.3456 0.9240 0.5757
N -0.6258 1.4046 1.2311
C 1.1830 1.5781 -0.4835
C 0.9146 0.9700 -1.8505
Cl -0.7757 1.2587 -2.3505
H -1.9486 -2.2782 1.3394
H -1.9356 -0.7229 0.5055
H -0.4140 -0.6498 2.4334
H 0.5005 -2.0447 1.7956
H -0.7820 2.3697 0.9639
H 2.2366 1.4217 -0.2452
H 0.9822 2.6471 -0.5017
H 1.0585 -0.1061 -1.8417
H 1.5470 1.4221 -2.6074

19
N#CCCOC(=N)CCCl conformer 2, 2.2 kJ/mol
N -4.3815 -1.2915 0.9692
C -3.2643 -1.1683 0.6996
C -1.8621 -0.9697 0.3423
C -1.6409 0.4507 -0.1673
O -0.2956 0.6034 -0.6168
C 0.6394 0.7803 0.3411
N 0.3234 0.8518 1.5652
C 2.0069 0.8663 -0.2757
C 2.3138 -0.3164 -1.1739
Cl 2.2303 -1.8479 -0.2580
H -1.2411 -1.1447 1.2182
H -1.5856 -1.6876 -0.4285
H -1.8562 1.1738 0.6153
H -2.2579 0.6471 -1.0393
H 1.1510 0.9812 2.1355
H 2.7487 0.9405 0.5166
H 2.0591 1.7725 -0.8835
H 1.5944 -0.3946 -1.9813
H 3.3182 -0.2471 -1.5786

19
N#CCCOC(=N)CCCl conformer 3, 3.5 kJ/mol
N 0.1709 -1.1701 2.8984
C 0.9037 -0.5250 2.2796
C 1.7975 0.2911 1.4593
C 1.9516 -0.2914 0.0586
O 0.6883 -0.5936 -0.5256
C -0.0507 0.4522 -0.9513
N 0.3937 1.6391 -0.8890
C -1.3917 -0.0242 -1.4314
C -2.2103 -0.5586 -0.2662
Cl -3.8058 -1.1054 -0.8447
H 1.3922 1.2982 1.3950
H 2.7746 0.3442 1.9383
H 2.4922 0.4149 -0.5675
H 2.4728 -1.2434 0.0929
H -0.2926 2.2874 -1.2582
H -1.9195 0.7980 -1.9097
H -1.2498 -0.8178 -2.1640
H -2.3905 0.2111 0.4789
H -1.7266 -1.4065 0.2067

19
N#CCCOC(=N)CCCl conformer 4, 5.8 kJ/mol
N -1.0187 -1.0565 3.1267
C -0.3994 -0.1247 2.8375
C 0.3938 1.0408 2.4455
C 1.1142 0.8050 1.1315
O 0.1035 0.5529 0.1606
C 0.5432 0.2003 -1.0660
N 1.7836 0.1765 -1.3260
C -0.6169 -0.1439 -1.9567
C -1.3721 -1.3484 -1.4186
Cl -2.7354 -1.7446 -2.4979
H -0.2684 1.9011 2.3621
H 1.1228 1.2500 3.2273
H 1.7888 -0.0474 1.1878
H 1.6940 1.6818 0.8474
H 1.9340 -0.1190 -2.2839
H -1.2942 0.7086 -2.0062
H -0.2527 -0.3502 -2.9608
H -0.7369 -2.2285 -1.3764
H -1.7833 -1.1537 -0.4340

**C#CCN(C=O)CC1CCC1**

1: C2-C3-N4-C5 129°; C3-N4-C5-O6 0°; C3-N4-C7-C8 -62°; N4-C7-C8-C9 -68° | 0.0
2: C2-C3-N4-C5 -114°; C3-N4-C5-O6 -179°; C3-N4-C7-C8 79°; N4-C7-C8-C9 171° | 0.7
3: C2-C3-N4-C5 -93°; C3-N4-C5-O6 0°; C3-N4-C7-C8 -70°; N4-C7-C8-C9 -64° | 0.7
4: C2-C3-N4-C5 -111°; C3-N4-C5-O6 179°; C3-N4-C7-C8 76°; N4-C7-C8-C9 167° | 1.3
5: C2-C3-N4-C5 98°; C3-N4-C5-O6 -172°; C3-N4-C7-C8 -99°; N4-C7-C8-C9 -60° | 3.7

**C=C[C@@H](CC(C)=O)O/C=C/C#N**

1: C1-C2-C3-C4 101°; C2-C3-C4-C5 -75°; C3-C4-C5-C6 162°; C2-C3-O8-C9 74°; C3-O8-C9-C10 0° | 0.0
2: C1-C2-C3-C4 111°; C2-C3-C4-C5 -170°; C3-C4-C5-C6 -158°; C2-C3-O8-C9 78°; C3-O8-C9-C10 -2° | 0.0
3: C1-C2-C3-C4 120°; C2-C3-C4-C5 -170°; C3-C4-C5-C6 -156°; C2-C3-O8-C9 74°; C3-O8-C9-C10 -177° | 1.4
4: C1-C2-C3-C4 105°; C2-C3-C4-C5 -81°; C3-C4-C5-C6 155°; C2-C3-O8-C9 160°; C3-O8-C9-C10 -1° | 2.3

**C=C[C@@H](CC(C)=O)O/C=C\C#N**

1: C1-C2-C3-C4 120°; C2-C3-C4-C5 -179°; C3-C4-C5-C6 -115°; C2-C3-O8-C9 71°; C3-O8-C9-C10 174° | 0.0
2: C1-C2-C3-C4 115°; C2-C3-C4-C5 -173°; C3-C4-C5-C6 -162°; C2-C3-O8-C9 117°; C3-O8-C9-C10 -176° | 2.0
3: C1-C2-C3-C4 111°; C2-C3-C4-C5 -75°; C3-C4-C5-C6 162°; C2-C3-O8-C9 67°; C3-O8-C9-C10 -179° | 2.7
4: C1-C2-C3-C4 -121°; C2-C3-C4-C5 -77°; C3-C4-C5-C6 -162°; C2-C3-O8-C9 157°; C3-O8-C9-C10 5° | 4.7
5: C1-C2-C3-C4 -103°; C2-C3-C4-C5 -170°; C3-C4-C5-C6 -161°; C2-C3-O8-C9 81°; C3-O8-C9-C10 -4° | 5.1